Computed bond dissociation enthalpy by substituent (isolated molecules, 298.15 K, ±0.02 eV):

substituent: molecule; product; bond dissociation enthalpy (eV)
- phenoxy: c1ccc(OCOCOCc2cccs2)cc1; [O]COc1ccccc1 + [CH2]OCc1cccs1; 3.835
- methylthio: CSCOCOCc1cccs1; CSC[O] + [CH2]OCc1cccs1; 3.847
- acetoxy: CC(=O)OCOCOCc1cccs1; CC(=O)OC[O] + [CH2]OCc1cccs1; 3.856
- H: COCOCc1cccs1; C[O] + [CH2]OCc1cccs1; 3.881
- benzyl: c1ccc(CCOCOCc2cccs2)cc1; [O]CCc1ccccc1 + [CH2]OCc1cccs1; 3.882